Calculated conformers (gas phase, atoms numbered as in the SMILES, hydrogens last, from a machine-learned potential, ±0.1 kcal/mol)

OCOB(O)c1cc(/N=N/c2c(/C=N\O)n[nH]c2Br)no1:

conformer: shape | relative energy (kcal/mol)
- 1: H22-O1-C2-O3 -66°; O1-C2-O3-B4 -91°; C2-O3-B4-O5 -5°; O3-B4-O5-H25 -179°; O3-B4-C6-C7 -2° | 0.00
- 2: H22-O1-C2-O3 -69°; O1-C2-O3-B4 -55°; C2-O3-B4-O5 10°; O3-B4-O5-H25 11°; O3-B4-C6-C7 4°; hydrogen bond O5-H···O1 2.08 Å | 0.57
- 3: H22-O1-C2-O3 83°; O1-C2-O3-B4 -82°; C2-O3-B4-O5 -176°; O3-B4-O5-H25 -175°; O3-B4-C6-C7 -156° | 3.16
- 4: H22-O1-C2-O3 71°; O1-C2-O3-B4 54°; C2-O3-B4-O5 -10°; O3-B4-O5-H25 -10°; O3-B4-C6-C7 175°; hydrogen bond O5-H···O1 2.05 Å | 4.75

OCOB(O)c1cc(/N=N\c2c(/C=N\O)n[nH]c2Br)no1:

- 1: H22-O1-C2-O3 71°; O1-C2-O3-B4 54°; C2-O3-B4-O5 -11°; O3-B4-O5-H25 -10°; O3-B4-C6-C7 177°; hydrogen bond O5-H···O1 2.06 Å | 0.00
- 2: H22-O1-C2-O3 -70°; O1-C2-O3-B4 -55°; C2-O3-B4-O5 11°; O3-B4-O5-H25 11°; O3-B4-C6-C7 4°; hydrogen bond O5-H···O1 2.07 Å | 3.27

OCOB(O)c1cnc2onnc2c1:

- 1: H15-O1-C2-O3 69°; O1-C2-O3-B4 56°; C2-O3-B4-O5 -11°; O3-B4-O5-H18 -11°; O3-B4-C6-C7 -2°; hydrogen bond O5-H···O1 2.06 Å | 0.00
- 2: H15-O1-C2-O3 -70°; O1-C2-O3-B4 -54°; C2-O3-B4-O5 11°; O3-B4-O5-H18 10°; O3-B4-C6-C7 -174°; hydrogen bond O5-H···O1 2.04 Å | 0.09
- 3: H15-O1-C2-O3 -74°; O1-C2-O3-B4 66°; C2-O3-B4-O5 0°; O3-B4-O5-H18 179°; O3-B4-C6-C7 -178°; hydrogen bond O1-H···O5 2.26 Å | 1.40
- 4: H15-O1-C2-O3 -74°; O1-C2-O3-B4 65°; C2-O3-B4-O5 -1°; O3-B4-O5-H18 178°; O3-B4-C6-C7 0°; hydrogen bond O1-H···O5 2.25 Å | 1.83

OCO[C@@](Cl)(/C=N/O)c1ccc(F)nc1:

- 1: H16-O1-C2-O3 71°; O1-C2-O3-C4 -103°; C2-O3-C4-Cl5 56°; O3-C4-C6-N7 131°; C6-N7-O8-H20 180° | 0.00
- 2: H16-O1-C2-O3 -71°; O1-C2-O3-C4 106°; C2-O3-C4-Cl5 -52°; O3-C4-C6-N7 5°; C6-N7-O8-H20 -179° | 0.63
- 3: H16-O1-C2-O3 -66°; O1-C2-O3-C4 -77°; C2-O3-C4-Cl5 -64°; O3-C4-C6-N7 114°; C6-N7-O8-H20 -179° | 0.76
- 4: H16-O1-C2-O3 70°; O1-C2-O3-C4 136°; C2-O3-C4-Cl5 59°; O3-C4-C6-N7 131°; C6-N7-O8-H20 179° | 1.21
- 5: H16-O1-C2-O3 89°; O1-C2-O3-C4 -65°; C2-O3-C4-Cl5 -54°; O3-C4-C6-N7 -132°; C6-N7-O8-H20 179° | 1.39

OCO[C@@](Cl)(/C=N\O)c1ccc(F)nc1:

- 1: H16-O1-C2-O3 69°; O1-C2-O3-C4 -103°; C2-O3-C4-Cl5 58°; O3-C4-C6-N7 177°; C6-N7-O8-H20 -180° | 0.00
- 2: H16-O1-C2-O3 59°; O1-C2-O3-C4 54°; C2-O3-C4-Cl5 -90°; O3-C4-C6-N7 64°; C6-N7-O8-H20 177° | 0.50
- 3: H16-O1-C2-O3 -62°; O1-C2-O3-C4 -60°; C2-O3-C4-Cl5 -56°; O3-C4-C6-N7 64°; C6-N7-O8-H20 175° | 0.60
- 4: H16-O1-C2-O3 -62°; O1-C2-O3-C4 -61°; C2-O3-C4-Cl5 -55°; O3-C4-C6-N7 65°; C6-N7-O8-H20 175° | 0.75
- 5: H16-O1-C2-O3 -81°; O1-C2-O3-C4 94°; C2-O3-C4-Cl5 68°; O3-C4-C6-N7 172°; C6-N7-O8-H20 179° | 0.88

OCO[C@@]12CCCS[C@@H]1CCCS2:

- 1: H14-O1-C2-O3 69°; O1-C2-O3-C4 106°; C2-O3-C4-C5 73°; O3 on C4 equatorial; S13 on C4 axial; C10 on C9 equatorial; O3 on C4 axial; C5 on C4 equatorial; S8 on C9 axial | 0.00
- 2: H14-O1-C2-O3 43°; O1-C2-O3-C4 79°; C2-O3-C4-C5 -179°; O3 on C4 axial; S13 on C4 equatorial; C10 on C9 axial; O3 on C4 equatorial; C5 on C4 axial; S8 on C9 equatorial | 0.17
- 3: H14-O1-C2-O3 59°; O1-C2-O3-C4 88°; C2-O3-C4-C5 -50°; O3 on C4 equatorial; S13 on C4 axial; C10 on C9 equatorial; O3 on C4 axial; C5 on C4 equatorial; S8 on C9 axial | 2.47
- 4: H14-O1-C2-O3 -72°; O1-C2-O3-C4 102°; C2-O3-C4-C5 67°; O3 on C4 axial; S13 on C4 equatorial; C10 on C9 axial; O3 on C4 equatorial; C5 on C4 axial; S8 on C9 equatorial | 3.11
- 5: H14-O1-C2-O3 -58°; O1-C2-O3-C4 -153°; C2-O3-C4-C5 64°; O3 on C4 axial; S13 on C4 equatorial; C10 on C9 axial; O3 on C4 equatorial; C5 on C4 axial; S8 on C9 equatorial | 4.34